**Computed bond dissociation enthalpies of CC(C)CC=CCN (gas phase, 298.15 K, machine-learned potential, ±0.02 eV)**

| bond | radicals formed | bond dissociation enthalpy (eV) |
| --- | --- | --- |
| C-N | [CH2]C=CCC(C)C + [NH2] | 3.069 |
| C-C | C[CH]C + [CH2]C=CCN | 3.186 |
| C-H | CC(C)CC=C[CH]N + [H] | 3.403 |
| C-H | CC(C)[CH]C=CCN + [H] | 3.724 |
| C-C | [CH3] + C[CH]CC=CCN | 3.853 |
| C-C | [CH]=CCC(C)C + [CH2]N | 4.060 |
| C-H | C[C](C)CC=CCN + [H] | 4.218 |
| N-H | CC(C)CC=CC[NH] + [H] | 4.349 |
| C-C | [CH2]C(C)C + [CH]=CCN | 4.392 |
| C-H | [CH2]C(C)CC=CCN + [H] | 4.413 |
| C-H | CC(C)C[C]=CCN + [H] | 4.691 |
| C-H | CC(C)CC=[C]CN + [H] | 4.698 |